**Acidities (computed, isolated molecules, 298.15 K, ±0.5 kcal/mol)**

**NC(O)CC(F)(F)F**

| ion formed | atom | deprotonation enthalpy (kcal/mol) |
| --- | --- | --- |
| NC([O-])CC(F)(F)F | O | 362.2 |
| [NH-]C(O)CC(F)(F)F | N | 374.2 |

**CCc1nn[nH]n1**

| ion formed | atom | deprotonation enthalpy (kcal/mol) |
| --- | --- | --- |
| CCc1nn[n-]n1 | N | 333.4 |

**CC(=O)NCNCC(=O)O**

| ion formed | atom | deprotonation enthalpy (kcal/mol) |
| --- | --- | --- |
| CC(=O)NCNCC(=O)[O-] | O | 329.1 |
| CC(=O)[N-]CNCC(=O)O | N | 344.2 |
| CC(=O)NCN[CH-]C(=O)O | C | 352.7 |
| [CH2-]C(=O)NCNCC(=O)O | C | 365.9 |

**N#CCC(=O)CN**

| ion formed | atom | deprotonation enthalpy (kcal/mol) |
| --- | --- | --- |
| N#C[CH-]C(=O)CN | C | 333.6 |
| N#CCC(=O)[CH-]N | C | 349.9 |
| N#CCC(=O)C[NH-] | N | 372.1 |

**CCOC(=O)NCC(C)=O**

| ion formed | atom | deprotonation enthalpy (kcal/mol) |
| --- | --- | --- |
| CCOC(=O)[N-]CC(C)=O | N | 352.6 |
| CCOC(=O)N[CH-]C(C)=O | C | 355.0 |
| [CH2-]C(=O)CNC(=O)OCC | C | 356.7 |

**CN(C)c1ccc(CN)nc1**

| ion formed | atom | deprotonation enthalpy (kcal/mol) |
| --- | --- | --- |
| CN(C)c1ccc(C[NH-])nc1 | N | 392.0 |

**C=CCC(=O)CCN**

| ion formed | atom | deprotonation enthalpy (kcal/mol) |
| --- | --- | --- |
| C=C[CH-]C(=O)CCN | C | 349.0 |
| C=CCC(=O)[CH-]CN | C | 362.4 |
| C=CCC(=O)CC[NH-] | N | 385.1 |

**C#CC1CCCC1Cl**

| ion formed | atom | deprotonation enthalpy (kcal/mol) |
| --- | --- | --- |
| [C-]#CC1CCCC1Cl | C | 372.2 |

**C#Cc1cc(CN)ccc1CO**

| ion formed | atom | deprotonation enthalpy (kcal/mol) |
| --- | --- | --- |
| [C-]#Cc1cc(CN)ccc1CO | C | 360.0 |
| C#Cc1cc(CN)ccc1C[O-] | O | 366.3 |
| C#Cc1cc(C[NH-])ccc1CO | N | 385.6 |

**C=CC1CCC(=O)C(C(N)=O)C1**

| ion formed | atom | deprotonation enthalpy (kcal/mol) |
| --- | --- | --- |
| C=CC1CCC(=O)[C-](C(N)=O)C1 | C | 338.8 |
| C=CC1C[CH-]C(=O)C(C(N)=O)C1 | C | 350.2 |
| C=CC1CCC(=O)C(C([NH-])=O)C1 | N | 352.2 |